**Calculated reaction enthalpies from bond strengths (gas phase, 298.15 K, bond dissociation enthalpies in kJ/mol, ±2 kJ/mol)**

COCCC(=O)OC(C)CC(F)F + C -> CC(F)F + COCCC(=O)OC(C)C; broken C-C in COCCC(=O)OC(C)CC(F)F 406, C-H in C 438; formed C-C in CC(F)F 406, C-H in COCCC(=O)OC(C)C 431; ΔH 844 - 837 = 7 kJ/mol

CC(C)(C)COC(=O)NCC(N)=O + F -> CC(C)(C)CF + NC(=O)CNC(=O)O; broken C-O in CC(C)(C)COC(=O)NCC(N)=O 383, F-H in F 570; formed C-F in CC(C)(C)CF 478, O-H in NC(=O)CNC(=O)O 463; ΔH 953 - 941 = 12 kJ/mol

OCCB(O)O + ClCl -> Cl + OB(O)CC(O)Cl; broken H-C in OCCB(O)O 398, Cl-Cl in ClCl 242; formed H-Cl in Cl 431, C-Cl in OB(O)CC(O)Cl 353; ΔH 640 - 784 = -144 kJ/mol